Computed conformers of CC(=O)c1nc(CN)co1 (isolated molecules, atoms numbered as in the SMILES, hydrogens last, from a machine-learned potential, ±0.4 kJ/mol)

| conformer | shape | ΔE (kJ/mol) |
| --- | --- | --- |
| 1 | C1-C2-C4-N5 1°; N5-C6-C7-N8 -58°; C6-C7-N8-H16 57° | 0.0 |
| 2 | C1-C2-C4-N5 -2°; N5-C6-C7-N8 -58°; C6-C7-N8-H16 57° | 0.0 |
| 3 | C1-C2-C4-N5 0°; N5-C6-C7-N8 61°; C6-C7-N8-H16 -173° | 3.0 |
| 4 | C1-C2-C4-N5 178°; N5-C6-C7-N8 58°; C6-C7-N8-H16 -57° | 9.3 |
| 5 | C1-C2-C4-N5 -178°; N5-C6-C7-N8 61°; C6-C7-N8-H16 -55° | 11.9 |